Bond lengths and angles (computed, gas phase, atoms numbered as in the SMILES, hydrogens last)

N#C/C(=C/[C@H]1CNC[C@H]1S(N)(=O)=O)c1c(F)ccnc1Cl:

bond	length (Å)
N1#C2	1.159
C2-C3	1.436
C3=C4	1.342
C4-C5	1.493
C5-C6	1.532
C6-N7	1.461
N7-C8	1.471
C8-C9	1.535
C9-S10	1.771
S10-N11	1.638
S10=O12	1.430
S10=O13	1.428
C3-C14	1.482
C14:C15	1.388
C15-F16	1.333
C15:C17	1.379
C17:C18	1.385
C18:N19	1.337
N19:C20	1.318
C20-Cl21	1.731
C9-C5	1.542
C20:C14	1.399
C4-H22	1.083
C5-H23	1.086
C6-H24	1.089
C6-H25	1.097
N7-H26	1.009
C8-H27	1.091
C8-H28	1.090
C9-H29	1.092
N11-H30	1.010
N11-H31	1.011
C17-H32	1.078
C18-H33	1.081

angle	value (degrees)
N1-C2-C3	178.7
C2-C3-C4	118.9
C2-C3-C14	116.2
C4-C3-C14	124.9
C3-C4-C5	125.4
C4-C5-C6	109.0
C4-C5-C9	114.6
C6-C5-C9	98.8
C5-C6-N7	101.9
C6-N7-C8	108.3
N7-C8-C9	103.6
C8-C9-S10	115.4
C8-C9-C5	105.8
S10-C9-C5	116.9

N#C/C(=C\[C@H]1CNC[C@H]1S(N)(=O)=O)c1c(F)ccnc1Cl:

bond	length (Å)
N1#C2	1.159
C2-C3	1.436
C3=C4	1.342
C4-C5	1.493
C5-C6	1.536
C6-N7	1.455
N7-C8	1.463
C8-C9	1.545
C9-S10	1.778
S10-N11	1.635
S10=O12	1.430
S10=O13	1.429
C3-C14	1.481
C14:C15	1.389
C15-F16	1.332
C15:C17	1.383
C17:C18	1.384
C18:N19	1.337
N19:C20	1.315
C20-Cl21	1.733
C9-C5	1.551
C20:C14	1.401
C4-H22	1.082
C5-H23	1.088
C6-H24	1.098
C6-H25	1.089
N7-H26	1.010
C8-H27	1.094
C8-H28	1.088
C9-H29	1.088
N11-H30	1.012
N11-H31	1.009
C17-H32	1.079
C18-H33	1.081

angle	value (degrees)
N1-C2-C3	179.1
C2-C3-C4	120.9
C2-C3-C14	117.5
C4-C3-C14	121.6
C3-C4-C5	124.7
C4-C5-C6	109.1
C4-C5-C9	114.6
C6-C5-C9	100.3
C5-C6-N7	101.4
C6-N7-C8	106.2
N7-C8-C9	103.4
C8-C9-S10	110.9
C8-C9-C5	105.9
S10-C9-C5	116.4

N#C/C(=C\[C@H]1CNC[C@@H]1S(N)(=O)=O)c1c(F)ccnc1Cl:

bond	length (Å)
N1#C2	1.159
C2-C3	1.436
C3=C4	1.343
C4-C5	1.490
C5-C6	1.536
C6-N7	1.458
N7-C8	1.461
C8-C9	1.534
C9-S10	1.775
S10-N11	1.635
S10=O12	1.429
S10=O13	1.430
C3-C14	1.480
C14:C15	1.388
C15-F16	1.332
C15:C17	1.383
C17:C18	1.384
C18:N19	1.337
N19:C20	1.317
C20-Cl21	1.726
C9-C5	1.556
C20:C14	1.403
C4-H22	1.085
C5-H23	1.089
C6-H24	1.089
C6-H25	1.096
N7-H26	1.011
C8-H27	1.097
C8-H28	1.086
C9-H29	1.088
N11-H30	1.009
N11-H31	1.011
C17-H32	1.079
C18-H33	1.081

angle	value (degrees)
N1-C2-C3	178.3
C2-C3-C4	119.8
C2-C3-C14	117.7
C4-C3-C14	122.5
C3-C4-C5	125.0
C4-C5-C6	111.4
C4-C5-C9	110.6
C6-C5-C9	102.8
C5-C6-N7	102.3
C6-N7-C8	104.1
N7-C8-C9	101.6
C8-C9-S10	111.3
C8-C9-C5	105.3
S10-C9-C5	111.8

N#C/C(=C/C=N\O)ONc1nnn[nH]1:

bond	length (Å)
N1#C2	1.158
C2-C3	1.434
C3=C4	1.341
C4-C5	1.449
C5=N6	1.285
N6-O7	1.391
C3-O8	1.371
O8-N9	1.454
N9-C10	1.398
C10:N11	1.310
N11:N12	1.360
N12:N13	1.291
N13:N14	1.341
N14:C10	1.339
C4-H15	1.078
C5-H16	1.080
O7-H17	0.960
N9-H18	1.015
N14-H19	1.009

angle	value (degrees)
N1-C2-C3	174.8
C2-C3-C4	123.0
C2-C3-O8	115.0
C4-C3-O8	121.7
C3-C4-C5	122.4
C4-C5-N6	125.3
C5-N6-O7	111.8
C3-O8-N9	109.5
O8-N9-C10	109.0
N9-C10-N11	126.5
N9-C10-N14	124.1
N11-C10-N14	109.2
C10-N11-N12	105.3
N11-N12-N13	111.0